Computed reaction energies (gas phase, 298.15 K, ±0.6 kcal/mol)

| reaction | heat of reaction (kcal/mol) | ΔG (kcal/mol) |
| --- | --- | --- |
| CC(C)(C)CC(=O)OCO + ClCl ⇌ CC(C)(C)CC(=O)OC(O)Cl + Cl | -30.4 | -29.4 |
| CC(C)(C)CC(=O)OCO ⇌ CC(C)(C)CC(=O)OC=O + [H][H] | 14.8 | 5.3 |
| CC(C)(C)CC(=O)OCO + C ⇌ CC(=O)OCO + CC(C)(C)C | 1.6 | 0.1 |
| CC(C)(C)CC(=O)OCO + ClCl ⇌ CC(C)(CCl)CC(=O)OCO + Cl | -29.2 | -28.4 |
| CC(C)(C)CC(=O)OCO + O ⇌ CC(C)(C)CC(=O)O + OCO | 3.6 | 2.3 |
| CC(C)(C)CC(=O)OCO + C ⇌ CC(C)C + CCC(=O)OCO | 4.3 | 1.9 |